Computed forces (hartree/bohr, ±0.00018) and positions (bohr), distorted molecules. Atoms in the order of the SMILES, hydrogens last

CC(=O)O[C@@H](C=O)/C=C/[S@](C)=O

Energy above the relaxed shape: 0.0486 hartree

atom Fx Fy Fz x y z
C1 0.0003 0.0002 -0.0002 4.907 1.865 -4.329
C2 0.0001 -0.0008 0.0004 4.693 0.160 -2.087
O3 -0.0001 0.0002 -0.0003 6.388 -0.975 -1.094
O4 -0.0004 -0.0001 0.0001 2.263 0.037 -1.269
C5 0.0019 -0.0011 0.0023 1.922 -1.318 1.005
C6 0.0003 0.0004 -0.0013 2.896 0.207 3.247
O7 -0.0002 -0.0002 0.0003 3.750 2.302 3.059
C8 0.0040 0.0030 -0.0045 -0.818 -1.880 1.387
C9 -0.0095 -0.0116 0.0208 -2.650 -1.151 -0.168
S10 -0.0104 0.1394 -0.3156 -5.790 -2.216 0.846
C11 0.0018 -0.0141 0.0132 -6.996 1.081 0.937
O12 0.0138 -0.1160 0.2822 -5.752 -3.251 3.077
H13 0.0000 0.0001 0.0000 4.683 3.808 -3.690
H14 0.0000 0.0001 0.0000 3.415 1.462 -5.682
H15 -0.0003 0.0000 0.0001 6.752 1.631 -5.190
H16 0.0004 0.0002 -0.0001 3.007 -3.079 0.961
H17 0.0000 -0.0001 0.0003 2.730 -0.759 5.086
H18 0.0020 0.0000 0.0014 -1.336 -2.935 3.067
H19 -0.0047 -0.0007 0.0000 -2.337 -0.130 -1.910
H20 0.0030 -0.0063 -0.0007 -6.774 2.121 -0.824
H21 -0.0015 0.0048 0.0008 -5.961 1.977 2.469
H22 -0.0007 0.0026 0.0007 -8.988 0.901 1.409

O=C(S)/C=C\[C@@H](O)c1ccncc1

Energy above the relaxed shape: 0.0263 hartree

atom Fx Fy Fz x y z
O1 -0.0003 0.0001 0.0004 -5.307 -2.150 -2.363
C2 0.0002 0.0000 -0.0003 -3.855 -2.636 -4.069
S3 0.0002 -0.0001 -0.0002 -4.890 -3.238 -7.205
C4 0.0001 0.0000 -0.0001 -1.083 -2.793 -3.812
C5 0.0002 -0.0001 -0.0001 0.199 -1.773 -1.881
C6 -0.0005 0.0007 -0.0015 -0.966 -0.325 0.300
O7 0.0006 0.0004 0.0002 -2.235 -1.969 1.976
C8 0.0071 0.0053 0.0041 1.028 1.116 1.729
C9 0.0377 0.0354 -0.0002 2.528 2.880 0.477
C10 -0.1318 -0.1536 0.1027 4.504 4.347 1.714
N11 0.0149 0.0239 -0.0326 4.792 3.842 4.293
C12 0.0018 0.0053 -0.0134 3.339 2.151 5.469
C13 -0.0012 -0.0008 -0.0009 1.450 0.751 4.290
H14 -0.0002 0.0000 0.0002 -7.335 -2.936 -6.638
H15 -0.0001 0.0000 0.0001 -0.081 -3.767 -5.305
H16 -0.0002 0.0000 0.0000 2.235 -1.996 -1.857
H17 0.0002 -0.0004 0.0000 -2.308 1.045 -0.482
H18 0.0000 0.0000 -0.0001 -3.732 -2.496 1.078
H19 -0.0040 -0.0030 -0.0027 2.276 3.252 -1.518
H20 0.0747 0.0861 -0.0552 5.544 5.562 0.890
H21 0.0008 0.0009 -0.0004 3.704 1.893 7.465
H22 -0.0002 -0.0002 0.0000 0.330 -0.591 5.338

CC(C)(C)COC(=O)/C=C/Br

Energy above the relaxed shape: 0.2541 hartree

atom Fx Fy Fz x y z
C1 -0.1339 -0.0297 0.0215 -0.864 -2.393 -3.158
C2 0.1261 -0.0777 -0.0607 -1.592 -2.501 -0.159
C3 -0.0377 0.0579 0.0183 -3.933 -3.806 0.530
C4 0.0505 0.2111 0.0149 0.458 -4.432 1.013
C5 0.0353 0.0146 0.1950 -1.310 0.143 0.291
O6 0.0197 -0.0805 -0.0451 0.993 1.493 0.012
C7 -0.1204 0.1377 0.0097 1.515 3.542 1.151
O8 0.0307 -0.0544 0.0147 -0.247 4.983 1.997
C9 0.0580 -0.0450 -0.0160 3.588 5.021 0.220
C10 -0.0211 -0.0148 0.0024 4.159 7.404 0.840
Br11 -0.0018 0.0056 -0.0020 7.220 8.839 -0.104
H12 0.0526 0.0373 -0.0037 0.847 -1.870 -3.834
H13 0.0466 -0.0148 0.0000 -2.692 -1.320 -3.901
H14 -0.0080 -0.0198 -0.0070 -1.030 -4.256 -3.910
H15 -0.0203 -0.0135 0.0179 -5.290 -2.595 -0.501
H16 0.0010 -0.0380 -0.0197 -4.004 -5.606 -0.212
H17 0.0000 0.0142 -0.0337 -4.198 -4.020 2.676
H18 -0.0558 -0.0490 0.0021 2.903 -2.785 0.650
H19 -0.0102 -0.0103 0.0359 0.738 -4.239 2.952
H20 0.0165 -0.1060 -0.0568 0.800 -6.001 0.182
H21 0.0028 -0.0006 -0.0561 -1.523 0.235 2.791
H22 -0.0613 0.0511 -0.0342 -2.875 1.153 0.071
H23 0.0145 0.0237 0.0035 4.644 3.690 -0.998
H24 0.0162 0.0009 -0.0009 2.712 8.460 1.887

Nc1ccc(C(=O)CC=O)cc1

Energy above the relaxed shape: 0.0385 hartree

atom Fx Fy Fz x y z
N1 -0.0445 -0.0092 -0.0024 -3.827 5.772 -1.544
C2 -0.1359 -0.0003 -0.0172 -2.533 3.506 -1.052
C3 0.0789 0.0100 0.0111 -4.145 1.245 -1.129
C4 -0.0275 -0.0071 0.0027 -2.928 -0.997 -0.731
C5 0.0334 -0.0613 0.0011 -0.355 -1.074 -0.229
C6 -0.0521 -0.0005 -0.0035 0.977 -3.659 0.125
O7 0.0207 0.0051 -0.0004 -0.423 -5.498 0.328
C8 -0.0122 0.0099 -0.0011 3.829 -3.906 0.328
C9 0.0179 -0.0194 0.0338 4.493 -3.084 2.964
O10 -0.0178 -0.0145 -0.0025 5.863 -1.299 3.439
C11 0.0030 0.0722 -0.0095 1.061 0.999 -0.244
C12 0.0722 -0.0746 0.0186 -0.121 3.445 -0.661
H13 0.0424 -0.0112 -0.0071 -5.794 5.884 -1.154
H14 0.0144 0.0218 0.0081 -3.010 7.298 -0.891
H15 -0.0387 0.0076 -0.0077 -6.048 1.278 -1.525
H16 0.0008 -0.0006 -0.0009 -3.968 -2.756 -0.732
H17 0.0056 -0.0056 -0.0038 4.700 -2.559 -0.952
H18 -0.0031 0.0110 0.0017 4.364 -5.894 -0.004
H19 0.0092 0.0277 -0.0256 3.767 -4.468 4.569
H20 0.0070 -0.0006 0.0042 3.070 0.954 -0.034
H21 0.0262 0.0394 0.0003 0.974 5.036 -0.690